**Conformers of CC(C)[C@@H]1CNC[C@@]1(N)C#C[C@@H]1CC[C@H]([Si](C)(C)C)CCN1, calculated (gas phase, atoms numbered as in the SMILES, hydrogens last, machine-learned potential, ±0.4 kJ/mol)**

{"conformer": "1", "shape": "C1-C2-C4-C5 -60°; C7-C8-N9-H36 71°; C14-C15-Si16-C17 63°", "delta_e_kj_per_mol": 0.00}
{"conformer": "2", "shape": "C1-C2-C4-C5 -59°; C7-C8-N9-H36 -51°; C14-C15-Si16-C17 -56°", "delta_e_kj_per_mol": 6.38}
{"conformer": "3", "shape": "C1-C2-C4-C5 -60°; C7-C8-N9-H36 -51°; C14-C15-Si16-C17 -56°", "delta_e_kj_per_mol": 6.51}
{"conformer": "4", "shape": "C1-C2-C4-C5 -87°; C7-C8-N9-H36 70°; C14-C15-Si16-C17 61°", "delta_e_kj_per_mol": 8.09}
{"conformer": "5", "shape": "C1-C2-C4-C5 -54°; C7-C8-N9-H36 173°; C14-C15-Si16-C17 -69°", "delta_e_kj_per_mol": 13.38}